Tautomers (calculated, isolated molecules, 298.15 K, ±1.5 to 3 kJ/mol)

| tautomer A | tautomer B | ΔH (A to B) (kJ/mol) | ΔG (A to B) (kJ/mol) |
| --- | --- | --- | --- |
| C=C(O)OCC(O)C(O)S(C)(=O)=O | CC(=O)OCC(O)C(O)S(C)(=O)=O | -116.6 | -116.4 |
| C=C(O)N1CCN(C(=O)O)CC1 | CC(=O)N1CCN(C(=O)O)CC1 | -97.1 | -99.4 |
| NCC(N)=C(O)NCO | NCC(N)C(=O)NCO | -112.9 | -109.6 |
| N=CC(N)C(O)NCO | NCC(N)C(=O)NCO | -101.1 | -107.0 |
| N=C(CN)C(O)NCO | NCC(N)C(=O)NCO | -81.8 | -83.6 |
| NC=C(N)C(O)NCO | NCC(N)C(=O)NCO | -102.6 | -101.5 |
| N#CC=C(O)CCN | N#CCC(=O)CCN | -2.4 | -6.3 |
| N#CCC(O)=CCN | N#CCC(=O)CCN | -20.7 | -23.2 |
| C=C(O)C1N=c2ccc(-c3ccccc3)cc2=N1 | CC(=O)c1nc2ccc(-c3ccccc3)cc2[nH]1 | -194.8 | -197.9 |
| C=C(O)c1nc2ccc(-c3ccccc3)cc2[nH]1 | CC(=O)c1nc2ccc(-c3ccccc3)cc2[nH]1 | -44.7 | -48.1 |
| C=C(O)c1nc2cc(-c3ccccc3)ccc2[nH]1 | CC(=O)c1nc2ccc(-c3ccccc3)cc2[nH]1 | -45.3 | -48.6 |
| CC(=O)C1N=c2ccc(-c3ccccc3)cc2=N1 | CC(=O)c1nc2ccc(-c3ccccc3)cc2[nH]1 | -151.9 | -150.7 |
| CSc1ccccc1O | CSC1C=CC=CC1=O | 92.0 | 90.5 |
| CSC1=CC=CCC1=O | CSC1C=CC=CC1=O | 5.4 | 6.9 |
| C=C(O)OCCCCCC(C)(C)C | CC(=O)OCCCCCC(C)(C)C | -108.3 | -112.4 |
| CC(=O)NC1C=C([N+](=O)[O-])C=CC1=O | CC(=O)Nc1cc([N+](=O)[O-])ccc1O | -108.9 | -104.3 |
| C=C(O)NC1C=C([N+](=O)[O-])C=CC1=O | CC(=O)Nc1cc([N+](=O)[O-])ccc1O | -212.4 | -211.7 |
| CC(O)=NC1C=C([N+](=O)[O-])C=CC1=O | CC(=O)Nc1cc([N+](=O)[O-])ccc1O | -158.0 | -157.9 |
| C=C(O)NC1=CC([N+](=O)[O-])C=CC1=O | CC(=O)Nc1cc([N+](=O)[O-])ccc1O | -186.0 | -184.2 |
| OC=C([SiH3])C=CC1CO1 | O=CC([SiH3])C=CC1CO1 | -15.0 | -18.2 |
| N=C(O)C1=C(O)OC(Cl)C1 | NC(=O)C1CC(Cl)OC1=O | -112.7 | -114.2 |
| NC(O)=C1CC(Cl)OC1=O | NC(=O)C1CC(Cl)OC1=O | -39.4 | -40.7 |
| NC(=O)C1=C(O)OC(Cl)C1 | NC(=O)C1CC(Cl)OC1=O | -52.4 | -52.7 |
| N=C(O)C1CC(Cl)OC1=O | NC(=O)C1CC(Cl)OC1=O | -60.2 | -60.5 |
| CC(C)OC(O)=CS(C)=O | CC(C)OC(=O)CS(C)=O | -64.2 | -66.1 |